Electron affinities of radicals (computed, isolated molecules, 298.15 K, machine-learned potential, ±2 kJ/mol)

radical: anion, electron affinity (kJ/mol)
N#C[CH]CCC(Cl)CN: N#C[CH-]CCC(Cl)CN, 158.4
N#CCCCC(Cl)C[NH]: N#CCCCC(Cl)C[NH-], 164.5
N#C[C](Cl)CCc1ccc(N)cc1: N#C[C-](Cl)CCc1ccc(N)cc1, 173.1
NC(=O)[CH]CC(F)Cl: NC(=O)[CH-]CC(F)Cl, 191.0
N#CC(Cl)CCc1ccc([NH])cc1: N#CC(Cl)CCc1ccc([NH-])cc1, 191.2
N#C[CH]CC(Cl)CC(=O)O: N#C[CH-]CC(Cl)CC(=O)O, 202.2
NCC(Cl)C[CH]C(N)=O: NCC(Cl)C[CH-]C(N)=O, 207.1
N#C[CH]CC(Cl)[N+](=O)[O-]: N#C[CH-]CC(Cl)[N+](=O)[O-], 225.0
[NH]C(=O)CCC(Cl)CN: [NH-]C(=O)CCC(Cl)CN, 306.8
[NH]C(=O)CCC(F)Cl: [NH-]C(=O)CCC(F)Cl, 308.6
N#CCCC(Cl)CC([O])=O: N#CCCC(Cl)CC(=O)[O-], 400.3